Geometry and vibrations of N#CCC[C@H](O)[C@@H](O)C1CCC1, C9H15NO2 (computed, gas phase, Å, at the energy minimum)

Frequencies (harmonic, cm-1): 30, 52, 82, 94, 132, 149, 199, 215, 258, 281, 320, 348, 361, 372, 449, 482, 488, 545, 599, 660, 790, 799, 820, 869, 909, 944, 964, 967, 987, 1010, 1033, 1049, 1086, 1106, 1121, 1133, 1179, 1206, 1210, 1223, 1249, 1263, 1266, 1274, 1276, 1292, 1314, 1320, 1352, 1364, 1378, 1403, 1437, 1462, 1479, 1482, 1486, 1491, 1518, 2295, 2982, 2999, 3036, 3052, 3060, 3062, 3075, 3077, 3115, 3118, 3121, 3133, 3137, 3809, 3843
Zero-point energy: 613 kJ/mol
Entropy at 298.15 K (vibrations below 60 cm^-1 counted as 60): 470.7 J/(mol K)
Rotational constants (GHz): 1.370, 0.532, 0.445

27
C9H15NO2
H 2.221 0.528 1.917
C 0.789 2.491 0.986
H -1.597 -1.632 0.450
C 0.674 -0.109 0.898
N 0.183 -2.479 -3.553
H -0.005 -0.169 1.759
H -0.107 3.695 -0.603
C 0.470 1.207 0.181
C -0.415 3.170 0.298
C -1.117 -2.774 -1.298
C 0.473 -1.340 0.030
H -1.636 1.406 0.742
O 2.026 -0.221 1.349
H -1.037 3.828 0.900
C -0.959 -1.524 -0.428
H -1.423 1.620 -1.007
H 1.130 -1.238 -0.843
O 0.818 -2.507 0.758
H 1.771 2.941 0.864
C -0.959 1.765 -0.034
C -0.394 -2.635 -2.563
H 0.590 2.338 2.050
H 1.661 -2.320 1.183
H 1.030 1.205 -0.757
H -2.167 -2.951 -1.525
H -1.290 -0.649 -0.984
H -0.731 -3.644 -0.770